One bond to hydrogen stretched or pressed: computed positions (Å) and forces (kcal/mol/Å, ±0.2); atoms in the order of the SMILES, hydrogens last

| molecule | bond | relaxed length (Å) | length (Å) | force on H, away from its neighbour (kcal/mol/Å) | energy above the relaxed shape (kcal/mol) |
| --- | --- | --- | --- | --- | --- |
| CC(=O)OCSSCc1ccncc1 | C1–H15 | 1.091 | 1.004 | 84.8 | 3.4 |
| CC(C)[C@H]1CC[C@H]([S@@](C)=O)C1 | C5–H20 | 1.095 | 0.963 | 142.9 | 8.2 |
| CC(=O)NCSC(=O)CCC(=O)O | C9–H21 | 1.091 | 1.310 | -90.2 | 12.1 |
| OB(O)/C=C/c1cccc(CCl)c1 | C8–H19 | 1.081 | 1.297 | -96.6 | 12.8 |

CC(=O)OCSSCc1ccncc1:

atom x y z Fx Fy Fz
C1 -1.070 -3.079 -0.397 -21.0 -51.4 57.2
C2 -0.929 -2.418 0.940 -0.5 -1.2 1.7
O3 -0.081 -2.652 1.758 -0.2 0.3 -0.1
O4 -1.890 -1.477 1.114 0.4 -0.3 -0.5
C5 -1.810 -0.743 2.335 0.7 -0.2 0.1
S6 -0.576 0.573 2.301 -0.1 -0.4 0.2
S7 -1.465 1.931 1.081 0.0 0.2 -0.3
C8 -0.964 1.371 -0.589 -0.2 0.2 0.3
C9 0.510 1.454 -0.814 0.5 1.3 -0.5
C10 1.115 2.648 -1.205 -1.1 -0.9 0.4
C11 2.490 2.685 -1.378 0.7 0.7 -0.1
N12 3.293 1.634 -1.184 0.0 0.0 -0.2
C13 2.709 0.497 -0.806 0.2 0.3 -0.1
C14 1.339 0.356 -0.613 -0.6 -1.4 0.5
H15 -0.803 -2.428 -1.113 22.6 54.9 -60.6
H16 -0.423 -3.947 -0.438 -0.5 -1.1 1.1
H17 -2.104 -3.359 -0.574 -0.8 -1.3 1.3
H18 -1.530 -1.403 3.154 -0.1 0.3 -0.1
H19 -2.793 -0.312 2.482 -0.3 0.1 0.0
H20 -1.345 0.364 -0.735 0.0 -0.3 -0.1
H21 -1.500 2.049 -1.254 0.0 0.1 -0.1
H22 0.522 3.538 -1.372 0.2 -0.1 0.1
H23 2.975 3.602 -1.687 -0.1 -0.3 0.0
H24 3.368 -0.347 -0.648 0.1 -0.2 0.1
H25 0.936 -0.597 -0.297 0.3 0.7 -0.2

CC(C)[C@H]1CC[C@H]([S@@](C)=O)C1:

atom x y z Fx Fy Fz
C1 -1.467 2.311 0.503 0.2 0.3 0.0
C2 -0.131 2.038 -0.179 0.3 0.4 -0.2
C3 0.017 2.926 -1.409 0.1 -0.1 0.0
C4 0.013 0.563 -0.539 -3.1 -1.6 -2.3
C5 1.344 0.179 -1.187 -101.3 -52.2 -72.6
C6 1.357 -1.342 -1.078 -2.2 -0.5 -1.5
C7 0.788 -1.608 0.324 0.0 0.2 0.0
S8 -0.148 -3.160 0.300 -0.9 -0.2 0.1
C9 -0.499 -3.251 2.060 0.1 -0.7 -0.3
O10 -1.442 -2.869 -0.369 0.6 -0.1 0.1
C11 -0.086 -0.385 0.670 -0.1 -0.1 0.1
H12 -1.565 3.368 0.753 0.0 -0.2 0.0
H13 -2.292 2.046 -0.161 0.1 -0.1 -0.1
H14 -1.579 1.736 1.422 -0.1 -0.1 0.2
H15 0.675 2.284 0.524 -0.1 0.2 0.1
H16 0.993 2.812 -1.879 0.0 0.0 0.0
H17 -0.108 3.977 -1.147 -0.1 0.0 0.1
H18 -0.745 2.674 -2.150 0.2 0.1 0.1
H19 -0.789 0.300 -1.239 -0.1 0.3 0.7
H20 2.070 0.557 -0.679 107.7 55.8 75.6
H21 1.439 0.525 -2.215 -2.2 -1.3 -1.2
H22 2.337 -1.792 -1.219 0.4 0.0 0.0
H23 0.680 -1.759 -1.827 0.1 -0.5 0.2
H24 1.590 -1.757 1.049 0.1 -0.2 0.3
H25 -1.137 -4.120 2.201 0.2 0.4 0.1
H26 -1.021 -2.350 2.373 -0.2 0.2 0.0
H27 0.433 -3.380 2.609 0.1 0.1 0.0
H28 0.296 0.105 1.568 0.0 -0.1 0.1
H29 -1.120 -0.678 0.853 0.2 0.1 0.1

CC(=O)NCSC(=O)CCC(=O)O:

atom x y z Fx Fy Fz
C1 1.149 3.195 0.758 0.3 -0.6 -0.2
C2 0.057 2.984 -0.256 -0.4 -0.4 0.5
O3 0.025 3.552 -1.331 0.1 0.3 -0.4
N4 -0.912 2.088 0.117 0.6 0.3 0.4
C5 -1.825 1.587 -0.859 0.3 -0.2 -0.1
S6 -1.116 0.254 -1.885 0.2 -0.2 -0.1
C7 -0.976 -0.955 -0.609 -3.9 -2.7 -3.1
O8 -1.327 -0.755 0.533 0.5 -0.2 0.6
C9 -0.383 -2.270 -1.066 -56.1 -38.9 -34.3
C10 0.156 -3.067 0.106 -3.5 -2.9 -2.1
C11 1.299 -2.356 0.775 0.0 0.6 0.4
O12 1.802 -1.330 0.397 0.0 0.1 -0.3
O13 1.718 -3.016 1.871 -0.3 0.0 -0.7
H14 0.782 3.101 1.778 -0.1 0.0 0.1
H15 1.589 4.175 0.607 0.1 0.3 0.0
H16 1.918 2.438 0.598 -0.3 0.3 0.1
H17 -0.730 1.481 0.899 0.0 0.1 0.0
H18 -2.711 1.193 -0.372 0.0 0.0 0.0
H19 -2.082 2.381 -1.553 -0.1 -0.1 -0.1
H20 0.395 -2.069 -1.801 -3.0 -2.5 -2.5
H21 -1.332 -2.939 -1.673 65.1 46.5 41.6
H22 0.512 -4.044 -0.220 0.1 0.0 0.2
H23 -0.616 -3.240 0.854 0.3 0.2 0.0
H24 2.452 -2.504 2.235 0.1 0.1 0.0

OB(O)/C=C/c1cccc(CCl)c1:

atom x y z Fx Fy Fz
O1 -0.635 4.894 -0.718 0.2 -0.5 -0.7
B2 -0.362 3.668 -1.245 0.0 0.8 0.4
O3 -0.187 3.584 -2.600 -0.1 0.2 0.2
C4 -0.268 2.464 -0.263 0.0 0.2 0.4
C5 -0.068 1.193 -0.645 0.0 -0.1 0.3
C6 0.028 0.008 0.216 0.2 -1.0 -0.3
C7 -0.048 0.078 1.612 -0.5 1.7 5.8
C8 0.049 -1.072 2.380 -4.7 5.2 86.2
C9 0.225 -2.312 1.773 0.0 -1.2 5.8
C10 0.307 -2.402 0.387 -0.3 1.6 -0.6
C11 0.482 -3.728 -0.277 -0.2 -0.3 0.3
Cl12 -1.108 -4.495 -0.625 0.0 0.1 -0.1
C13 0.207 -1.242 -0.377 0.1 -0.2 -0.6
H14 -0.668 5.571 -1.398 -0.1 -0.1 0.3
H15 0.016 2.702 -2.907 0.0 -0.3 -0.2
H16 -0.378 2.677 0.795 0.0 0.1 -0.4
H17 0.032 0.966 -1.705 0.1 -0.2 -0.1
H18 -0.181 1.033 2.100 0.0 0.0 -0.4
H19 -0.023 -0.991 3.672 5.4 -6.0 -96.3
H20 0.296 -3.209 2.375 0.0 0.4 -0.5
H21 1.021 -4.426 0.355 0.1 -0.1 0.0
H22 0.987 -3.636 -1.234 0.0 0.1 0.2
H23 0.265 -1.312 -1.457 0.0 0.0 0.3